# Bond dissociation enthalpies, computed (isolated molecules, 298.15 K, some bonds left out, ±0.019 eV)

## Cc1[nH]cnc1O

{"bond": "C-C", "radicals_formed": "[CH3] + Oc1[c][nH]cn1", "bond_dissociation_enthalpy_ev": 4.801}
{"bond": "C-O", "radicals_formed": "Cc1[c]nc[nH]1 + [OH]", "bond_dissociation_enthalpy_ev": 5.080}
{"bond": "C-H", "radicals_formed": "[CH2]c1[nH]cnc1O + [H]", "bond_dissociation_enthalpy_ev": 3.743}
{"bond": "C-H", "radicals_formed": "Cc1[nH][c]nc1O + [H]", "bond_dissociation_enthalpy_ev": 5.083}
{"bond": "O-H", "radicals_formed": "Cc1[nH]cnc1[O] + [H]", "bond_dissociation_enthalpy_ev": 3.481}

## Cc1c(O)ccnc1N

{"bond": "C-C", "radicals_formed": "[CH3] + Nc1[c]c(O)ccn1", "bond_dissociation_enthalpy_ev": 4.549}
{"bond": "C-O", "radicals_formed": "Cc1[c]ccnc1N + [OH]", "bond_dissociation_enthalpy_ev": 4.875}
{"bond": "C-N", "radicals_formed": "Cc1[c]nccc1O + [NH2]", "bond_dissociation_enthalpy_ev": 4.545}
{"bond": "C-H", "radicals_formed": "[CH2]c1c(O)ccnc1N + [H]", "bond_dissociation_enthalpy_ev": 3.869}
{"bond": "O-H", "radicals_formed": "Cc1c([O])ccnc1N + [H]", "bond_dissociation_enthalpy_ev": 3.988}
{"bond": "C-H", "radicals_formed": "Cc1c(O)[c]cnc1N + [H]", "bond_dissociation_enthalpy_ev": 4.972}
{"bond": "C-H", "radicals_formed": "Cc1c(O)c[c]nc1N + [H]", "bond_dissociation_enthalpy_ev": 4.669}
{"bond": "N-H", "radicals_formed": "Cc1c(O)ccnc1[NH] + [H]", "bond_dissociation_enthalpy_ev": 4.131}

## Cc1c[nH]nn1

{"bond": "C-C", "radicals_formed": "[CH3] + [c]1c[nH]nn1", "bond_dissociation_enthalpy_ev": 4.851}
{"bond": "C-H", "radicals_formed": "[CH2]c1c[nH]nn1 + [H]", "bond_dissociation_enthalpy_ev": 4.013}
{"bond": "C-H", "radicals_formed": "Cc1[c][nH]nn1 + [H]", "bond_dissociation_enthalpy_ev": 5.253}